Computed conformers (isolated molecules, atoms numbered as in the SMILES, hydrogens last, ±0.1 kcal/mol)

**CC(=O)C[C@H]1COC(=O)[C@@H]1CC(=O)O**

conformer: shape | relative energy (kcal/mol)
1: C1-C2-C4-C5 -160°; C2-C4-C5-C6 -70°; C8-C10-C11-C12 165°; C10-C11-C12-O13 -1°; C11-C12-O14-H26 179° | 0.00
2: C1-C2-C4-C5 180°; C2-C4-C5-C6 69°; C8-C10-C11-C12 172°; C10-C11-C12-O13 -4°; C11-C12-O14-H26 179° | 1.00
3: C1-C2-C4-C5 -176°; C2-C4-C5-C6 67°; C8-C10-C11-C12 -62°; C10-C11-C12-O13 4°; C11-C12-O14-H26 -179° | 1.93
4: C1-C2-C4-C5 -162°; C2-C4-C5-C6 -72°; C8-C10-C11-C12 159°; C10-C11-C12-O13 78°; C11-C12-O14-H26 177° | 1.94
5: C1-C2-C4-C5 174°; C2-C4-C5-C6 66°; C8-C10-C11-C12 -82°; C10-C11-C12-O13 -117°; C11-C12-O14-H26 -179° | 2.57

**C[Si](C)(C)CC(=N)c1ccc([N+](=O)[O-])cc1**

1: C1-Si2-C5-C6 -178°; Si2-C5-C6-N7 -90°; C5-C6-C8-C9 -166°; C10-C11-N12-O13 -179° | 0.00
2: C1-Si2-C5-C6 60°; Si2-C5-C6-N7 91°; C5-C6-C8-C9 -16°; C10-C11-N12-O13 179° | 0.01
3: C1-Si2-C5-C6 60°; Si2-C5-C6-N7 -86°; C5-C6-C8-C9 178°; C10-C11-N12-O13 -1° | 0.03
4: C1-Si2-C5-C6 49°; Si2-C5-C6-N7 -101°; C5-C6-C8-C9 43°; C10-C11-N12-O13 -1° | 1.25

**CS(=O)(=O)[C@H]1OCN[C@]1(Cc1ccccc1)C(=O)c1cocn1**

1: C1-S2-C5-O6 50°; N8-C9-C10-C11 -159°; C9-C10-C11-C12 107°; N8-C9-C17-O18 -122°; C9-C17-C19-C20 -171° | 0.00
2: C1-S2-C5-O6 50°; N8-C9-C10-C11 -159°; C9-C10-C11-C12 -78°; N8-C9-C17-O18 -132°; C9-C17-C19-C20 -14°; hydrogen bond N8-H···O3 2.23 Å | 0.32
3: C1-S2-C5-O6 52°; N8-C9-C10-C11 -162°; C9-C10-C11-C12 -92°; N8-C9-C17-O18 24°; C9-C17-C19-C20 -171°; hydrogen bond N8-H···O4 2.23 Å | 1.52
4: C1-S2-C5-O6 55°; N8-C9-C10-C11 23°; C9-C10-C11-C12 -74°; N8-C9-C17-O18 -144°; C9-C17-C19-C20 -15° | 2.32
5: C1-S2-C5-O6 54°; N8-C9-C10-C11 -66°; C9-C10-C11-C12 -96°; N8-C9-C17-O18 -153°; C9-C17-C19-C20 169°; hydrogen bond N8-H···N23 2.00 Å | 2.60

**CS(=O)(=O)[C@H]1OCN[C@@]1(Cc1ccccc1)C(=O)c1cocn1**

1: C1-S2-C5-O6 59°; N8-C9-C10-C11 74°; C9-C10-C11-C12 -72°; N8-C9-C17-O18 -1°; C9-C17-C19-C20 175° | 0.00
2: C1-S2-C5-O6 58°; N8-C9-C10-C11 -45°; C9-C10-C11-C12 88°; N8-C9-C17-O18 -2°; C9-C17-C19-C20 177° | 1.41
3: C1-S2-C5-O6 57°; N8-C9-C10-C11 -54°; C9-C10-C11-C12 -94°; N8-C9-C17-O18 -3°; C9-C17-C19-C20 177° | 1.44
4: C1-S2-C5-O6 60°; N8-C9-C10-C11 65°; C9-C10-C11-C12 -82°; N8-C9-C17-O18 -165°; C9-C17-C19-C20 174°; hydrogen bond N8-H···N23 2.05 Å | 3.40
5: C1-S2-C5-O6 177°; N8-C9-C10-C11 81°; C9-C10-C11-C12 -57°; N8-C9-C17-O18 6°; C9-C17-C19-C20 160° | 4.52

**N#CC[C@](N)(C#N)CCC(=O)O**

1: C2-C3-C4-N5 -58°; C3-C4-N5-H15 -52°; C3-C4-C8-C9 -178°; C4-C8-C9-C10 84°; C8-C9-C10-O11 16° | 0.00
2: C2-C3-C4-N5 -57°; C3-C4-N5-H15 59°; C3-C4-C8-C9 176°; C4-C8-C9-C10 -178°; C8-C9-C10-O11 6° | 0.79
3: C2-C3-C4-N5 -63°; C3-C4-N5-H15 176°; C3-C4-C8-C9 -84°; C4-C8-C9-C10 -84°; C8-C9-C10-O11 0°; hydrogen bond N5-H···O11 2.19 Å | 1.05
4: C2-C3-C4-N5 -172°; C3-C4-N5-H15 -180°; C3-C4-C8-C9 -54°; C4-C8-C9-C10 -164°; C8-C9-C10-O11 12° | 1.45
5: C2-C3-C4-N5 -66°; C3-C4-N5-H15 177°; C3-C4-C8-C9 60°; C4-C8-C9-C10 -82°; C8-C9-C10-O11 106° | 1.55

**CC(=O)Oc1ccc(N)s1**

1: C1-C2-O4-C5 180°; C2-O4-C5-C6 0°; C7-C8-N9-H16 -128° | 0.00
2: C1-C2-O4-C5 -180°; C2-O4-C5-C6 -29°; C7-C8-N9-H16 126° | 0.06
3: C1-C2-O4-C5 -1°; C2-O4-C5-C6 93°; C7-C8-N9-H16 11° | 2.63